Distorted molecules, calculated forces (eV/Å, ±0.009) and positions (Å). Atoms in the order of the SMILES, hydrogens last

## CO/C=C/C(=O)OCS

Energy above the relaxed shape: 6.710 eV

atom,Fx (eV/Å),Fy (eV/Å),Fz (eV/Å),x (Å),y (Å),z (Å)
C1,-0.428,8.719,-4.246,-2.787,1.814,0.139
O2,2.146,-9.659,1.337,-2.910,0.602,0.363
C3,-12.753,-4.001,0.993,-1.586,-0.164,0.293
C4,7.210,-2.244,0.922,-0.574,0.329,-0.196
C5,-0.272,-6.274,-7.037,0.609,-0.596,0.007
O6,0.283,4.241,2.840,0.455,-1.894,-0.129
O7,1.082,0.259,1.841,1.689,-0.149,-0.706
C8,0.035,13.056,13.434,2.934,-1.076,-0.784
S9,-0.929,-0.260,-1.303,3.516,-1.499,1.016
H10,-0.190,-0.425,0.885,-3.733,2.373,0.113
H11,0.299,-0.912,0.494,-2.483,2.146,-0.915
H12,1.214,1.111,1.524,-2.104,2.324,0.737
H13,1.935,2.753,1.089,-2.008,-1.293,0.208
H14,0.849,5.208,-0.811,-0.250,1.238,-0.303
H15,-3.967,-13.856,-9.622,2.717,-1.747,-1.247
H16,2.761,1.545,-1.403,3.533,-0.319,-1.066
H17,0.724,0.737,-0.936,2.508,-2.337,1.488

## C=C[C@H](O)S/C=C\C(F)F

Energy above the relaxed shape: 2.440 eV

atom,Fx (eV/Å),Fy (eV/Å),Fz (eV/Å),x (Å),y (Å),z (Å)
C1,0.555,-3.050,-1.273,-0.210,-3.301,-1.537
C2,2.081,-3.698,4.238,-0.105,-2.414,-0.595
C3,-1.114,-1.499,1.921,-0.716,-1.106,-0.462
O4,-1.290,1.050,1.298,-1.387,-0.800,-1.631
S5,-1.224,2.854,-0.788,0.722,-0.187,0.091
C6,0.940,1.481,2.892,-0.213,1.393,0.051
C7,0.537,0.921,0.428,0.058,2.464,0.863
C8,-5.372,-6.099,3.261,1.365,2.699,1.682
F9,1.087,-0.064,-2.967,0.948,3.137,3.065
F10,3.195,3.146,-0.998,2.081,3.499,1.064
H11,-0.606,-0.104,-1.494,-0.824,-3.043,-2.345
H12,-0.927,2.602,0.014,0.245,-4.387,-1.499
H13,-0.863,2.118,-1.331,0.429,-2.956,0.317
H14,1.005,0.508,-2.002,-1.454,-1.172,0.451
H15,1.139,0.136,-1.276,-0.755,-0.725,-2.313
H16,-0.043,-0.950,-0.929,-1.219,1.506,-0.314
H17,0.577,-1.494,-0.504,-0.604,3.386,0.950
H18,0.323,2.142,-0.487,1.761,1.631,1.929

## CSC(=O)CC(=O)B(O)O

Energy above the relaxed shape: 0.420 eV

atom,Fx (eV/Å),Fy (eV/Å),Fz (eV/Å),x (Å),y (Å),z (Å)
C1,0.004,0.080,-0.042,-0.409,-0.721,2.656
S2,-0.107,0.200,-0.641,-1.387,-1.585,1.406
C3,-2.313,-1.810,-4.042,-1.350,-0.537,0.000
O4,2.700,1.915,5.033,-1.943,-0.959,-1.122
C5,-0.295,-0.271,-0.263,-0.604,0.779,0.043
C6,0.108,-0.027,-0.046,0.799,0.579,-0.533
O7,-0.054,0.011,0.019,1.770,0.703,0.194
B8,-0.110,-0.040,-0.110,1.021,0.241,-2.105
O9,0.177,0.078,0.007,0.029,-0.126,-2.933
O10,0.048,0.014,0.033,2.282,0.368,-2.569
H11,-0.003,-0.012,-0.001,-0.930,0.157,3.026
H12,-0.020,-0.025,-0.009,-0.298,-1.436,3.467
H13,0.015,-0.003,-0.013,0.573,-0.456,2.277
H14,0.026,0.011,-0.001,-1.155,1.458,-0.608
H15,-0.039,-0.051,0.011,-0.520,1.198,1.041
H16,-0.137,-0.064,0.080,-0.809,-0.312,-2.488
H17,0.000,-0.004,-0.016,2.878,0.610,-1.855

## OCC/C=C/C=C/C=C/c1ccncc1

Energy above the relaxed shape: 10.252 eV

atom,Fx (eV/Å),Fy (eV/Å),Fz (eV/Å),x (Å),y (Å),z (Å)
O1,-2.070,4.657,-1.172,-2.560,4.846,-0.401
C2,1.116,-6.133,1.846,-2.442,5.421,0.867
C3,-2.198,-6.189,-10.398,-0.990,4.804,1.517
C4,-2.205,4.396,2.567,-0.873,3.100,1.449
C5,-2.032,5.711,2.700,-0.151,2.407,0.525
C6,2.427,-5.616,-3.374,-0.387,1.102,0.661
C7,4.250,-3.563,0.783,0.284,0.347,-0.252
C8,-12.326,10.582,10.453,0.651,-1.288,-0.047
C9,11.229,2.502,-12.251,1.118,-2.005,-0.831
C10,-3.705,-11.927,2.085,1.274,-3.237,-1.133
C11,2.458,4.691,-2.827,2.037,-4.028,-1.906
C12,2.193,2.520,-1.677,2.002,-5.385,-1.914
N13,-2.383,-5.817,2.675,1.357,-6.078,-1.136
C14,-2.657,-2.004,1.801,0.554,-5.504,-0.296
C15,-1.643,3.553,6.146,0.416,-4.183,-0.391
H16,1.640,-3.402,0.323,-2.213,4.027,-0.527
H17,1.403,1.567,-0.438,-3.312,4.933,1.475
H18,-0.058,1.231,-0.123,-2.427,6.469,0.833
H19,1.938,4.059,7.883,-0.859,5.320,2.271
H20,-0.467,0.736,0.926,-0.249,4.983,0.693
H21,1.534,0.299,-2.036,-1.570,2.646,2.280
H22,-0.172,-0.620,-0.202,0.529,2.952,-0.124
H23,-1.023,0.024,1.100,-0.939,0.580,1.379
H24,-1.928,-0.762,0.537,1.161,0.835,-0.839
H25,0.964,1.522,0.561,-0.179,-1.883,0.485
H26,-1.344,-1.167,0.615,1.892,-1.350,-1.517
H27,-0.096,-1.437,-0.010,2.722,-3.368,-2.503
H28,2.669,-1.312,-2.714,2.714,-5.939,-2.346
H29,1.606,1.807,-1.891,-0.066,-6.189,0.477
H30,0.881,0.091,-3.885,-0.091,-3.888,0.791

## CC/C(O)=C\C(=O)CCC#N

Energy above the relaxed shape: 8.213 eV

atom,Fx (eV/Å),Fy (eV/Å),Fz (eV/Å),x (Å),y (Å),z (Å)
C1,-3.827,-7.386,7.723,-1.829,1.512,1.642
C2,0.241,0.536,2.912,-0.923,0.315,2.169
C3,7.773,10.430,-3.688,-1.083,-1.006,1.404
O4,-10.304,-13.287,3.226,-1.742,-1.762,1.967
C5,4.447,1.513,-4.517,-0.413,-1.144,0.297
C6,-4.337,-9.977,-1.443,0.758,-0.152,-0.322
O7,2.107,7.933,2.031,0.854,0.885,0.096
C8,-5.386,4.629,-0.344,1.588,-0.842,-1.562
C9,2.753,-3.985,-3.798,2.181,0.470,-2.181
C10,5.564,-3.368,3.825,1.114,1.188,-2.924
N11,-4.095,3.362,-3.247,0.435,1.838,-3.516
H12,2.275,2.843,-8.863,-1.663,1.690,0.759
H13,1.737,0.123,-0.225,-2.947,1.187,1.699
H14,0.582,3.604,2.098,-1.787,2.121,2.429
H15,-3.147,-1.201,0.469,0.243,0.699,2.153
H16,1.876,1.096,-3.917,-1.431,-0.014,3.513
H17,1.413,3.686,3.407,-2.045,-2.713,1.163
H18,-0.740,-1.445,-0.139,-0.378,-1.987,-0.339
H19,2.137,1.071,1.307,0.723,-1.305,-2.248
H20,2.585,-2.194,0.917,2.089,-1.589,-1.108
H21,-2.796,1.465,1.291,3.073,-0.008,-2.987
H22,-0.857,0.553,0.975,2.928,1.039,-1.653

## C[S@](=O)[C@H](C=O)C[Si](C)(C)C

Energy above the relaxed shape: 1.177 eV

atom,Fx (eV/Å),Fy (eV/Å),Fz (eV/Å),x (Å),y (Å),z (Å)
C1,-0.255,0.139,0.207,1.188,1.829,-2.819
S2,-9.263,8.977,8.508,2.272,0.966,-1.675
O3,9.916,-9.201,-8.730,3.051,0.210,-2.397
C4,-0.301,0.064,-0.004,1.013,-0.128,-0.889
C5,-0.043,0.127,0.224,0.382,-0.962,-1.974
O6,0.001,-0.043,-0.069,-0.764,-0.824,-2.333
C7,-0.022,-0.111,0.067,0.032,0.679,-0.054
Si8,0.037,0.063,-0.062,-0.730,-0.283,1.379
C9,-0.025,-0.021,0.015,-1.525,-1.850,0.755
C10,-0.026,-0.004,-0.007,0.630,-0.704,2.590
C11,-0.008,-0.021,0.047,-1.998,0.815,2.195
H12,-0.037,-0.008,-0.040,0.755,1.122,-3.522
H13,-0.035,0.042,-0.086,0.414,2.357,-2.266
H14,0.007,0.011,0.002,1.823,2.540,-3.344
H15,0.025,-0.009,0.014,1.661,-0.775,-0.289
H16,0.006,-0.037,-0.055,1.048,-1.687,-2.460
H17,0.023,0.016,-0.014,0.538,1.553,0.368
H18,-0.019,0.007,-0.011,-0.767,1.045,-0.701
H19,0.009,0.001,-0.004,-0.789,-2.535,0.330
H20,0.004,0.003,0.005,-2.262,-1.639,-0.020
H21,0.002,0.000,-0.004,-2.025,-2.374,1.572
H22,0.008,0.010,0.005,1.126,0.196,2.957
H23,0.010,-0.003,0.001,1.390,-1.344,2.139
H24,-0.001,-0.009,0.013,0.228,-1.236,3.453
H25,-0.004,0.012,-0.004,-2.457,0.311,3.047
H26,-0.007,0.001,-0.012,-2.794,1.083,1.499
H27,0.000,-0.001,-0.005,-1.546,1.738,2.560

## CC#C/C=C\[C@H]1C[C@@H]1Br

Energy above the relaxed shape: 0.442 eV

atom,Fx (eV/Å),Fy (eV/Å),Fz (eV/Å),x (Å),y (Å),z (Å)
C1,-1.896,3.158,-0.989,2.777,-1.154,-1.397
C2,3.995,-5.159,-2.586,1.929,-0.014,-0.837
C3,-2.990,3.781,1.844,1.269,0.847,-0.418
C4,1.868,1.218,-0.878,0.418,1.851,0.134
C5,-2.971,0.898,1.817,-0.634,1.592,0.864
C6,0.203,0.701,0.216,-1.160,0.229,1.177
C7,-0.157,-0.387,0.248,-2.548,-0.175,0.730
C8,-0.125,-0.328,0.202,-1.331,-0.732,0.064
Br9,0.081,-0.292,-0.093,-0.867,-2.544,0.392
H10,-0.866,-1.283,-0.149,2.194,-2.020,-1.451
H11,1.931,-0.376,1.487,3.586,-1.318,-0.789
H12,-0.172,-0.157,0.315,3.137,-0.874,-2.397
H13,-0.139,-0.746,-0.087,0.711,2.909,0.003
H14,1.070,-1.509,-0.662,-1.241,2.480,1.285
H15,-0.078,0.010,-0.365,-0.855,-0.170,2.147
H16,0.253,0.229,-0.330,-3.111,-0.826,1.404
H17,-0.041,0.225,0.016,-3.141,0.499,0.137
H18,0.034,0.017,-0.008,-1.088,-0.427,-0.939

## CO/C(CC(C)=O)=N\CCCl

Energy above the relaxed shape: 0.603 eV

atom,Fx (eV/Å),Fy (eV/Å),Fz (eV/Å),x (Å),y (Å),z (Å)
C1,0.000,-0.029,0.022,1.972,1.715,0.977
O2,0.000,-0.028,0.004,1.085,1.347,-0.082
C3,-0.051,0.026,-0.043,0.722,0.052,-0.238
C4,-0.307,-0.193,-0.062,1.158,-0.970,0.780
C5,-1.378,-0.099,0.912,0.199,-0.964,1.970
C6,5.792,-1.971,-8.050,-1.209,-1.603,1.851
O7,0.426,0.171,0.036,0.512,-0.442,3.017
N8,0.029,-0.003,0.047,-0.034,-0.312,-1.189
C9,0.016,0.030,0.005,-0.534,0.699,-2.101
C10,-0.019,-0.030,-0.001,-1.867,0.258,-2.654
Cl11,0.003,0.007,-0.008,-3.106,0.214,-1.364
H12,0.002,0.023,-0.001,2.008,2.798,0.953
H13,0.002,0.005,-0.014,1.607,1.376,1.943
H14,0.002,0.003,-0.008,2.970,1.319,0.796
H15,0.010,0.008,-0.013,1.108,-1.935,0.282
H16,-0.039,-0.012,0.062,2.165,-0.791,1.146
H17,-0.076,-0.226,1.497,-1.573,-1.279,0.817
H18,-0.614,1.138,0.639,-0.972,-2.701,1.647
H19,-3.792,1.181,4.980,-1.785,-1.432,2.593
H20,-0.002,-0.018,-0.005,-0.629,1.680,-1.633
H21,-0.005,-0.001,0.006,0.161,0.797,-2.941
H22,0.000,0.006,-0.008,-2.231,0.946,-3.410
H23,0.000,0.009,0.003,-1.806,-0.748,-3.059